Reaction thermochemistry, computed (isolated molecules, 298.15 K, ±3 kJ/mol):

reaction: type | ΔH (kJ/mol) | Gibbs energy of reaction (kJ/mol)
CC(C)(C)C1CNC1=O + ClCl ⇌ CC(C)(CCl)C1CNC1=O + Cl: chlorination of a saturated carbon | -120.2 | -117.7
CC(C)(C)C1CNC1=O + ClCl ⇌ CC(C)(C)C1(Cl)CNC1=O + Cl: chlorination of a saturated carbon | -118.7 | -114.6
CC(C)(C)C1CNC1=O + C ⇌ CC + CC(C)C1CNC1=O: exchange of groups with methane | 21.7 | 15.6
CC(C)C1C(=O)NC1F + ClCl ⇌ CC(C)(Cl)C1C(=O)NC1F + Cl: chlorination of a saturated carbon | -137.0 | -131.7
CC(C)C1C(=O)NC1F + ClCl ⇌ CC(C)C1C(=O)NC1(F)Cl + Cl: chlorination of a saturated carbon | -124.8 | -120.6
CC(C)C1C(=O)NC1F + C ⇌ CC1C(=O)NC1F + CCC: exchange of groups with methane | 20.5 | 12.4